# Computed bond strengths (isolated molecules, 298.15 K, ±2 kJ/mol)

## N#Cc1ccc(C=O)cn1

| bond | radicals formed | bond dissociation enthalpy (kJ/mol) |
| --- | --- | --- |
| C-H | N#Cc1ccc([C]=O)cn1 + [H] (hydrogen atom) | 383.5 |
| C-C | N#Cc1cc[c]cn1 + [CH]=O (formyl radical) | 409.9 |
| C-H | N#Cc1ccc(C=O)[c]n1 + [H] (hydrogen atom) | 453.3 |
| C-H | N#Cc1c[c]c(C=O)cn1 + [H] (hydrogen atom) | 477.2 |
| C-H | N#Cc1[c]cc(C=O)cn1 + [H] (hydrogen atom) | 480.6 |
| C-C | [C]#N + O=Cc1cc[c]nc1 | 522.7 |

## N#Cc1ccc(C=O)nc1

| bond | radicals formed | bond dissociation enthalpy (kJ/mol) |
| --- | --- | --- |
| C-C | N#Cc1cc[c]nc1 + [CH]=O (formyl radical) | 391.3 |
| C-H | N#Cc1ccc([C]=O)nc1 + [H] (hydrogen atom) | 393.0 |
| C-H | N#Cc1[c]nc(C=O)cc1 + [H] (hydrogen atom) | 458.0 |
| C-H | N#Cc1[c]cc(C=O)nc1 + [H] (hydrogen atom) | 477.8 |
| C-H | N#Cc1c[c]c(C=O)nc1 + [H] (hydrogen atom) | 484.7 |
| C-C | [C]#N + O=Cc1cc[c]cn1 | 551.8 |

## N#Cc1ccc(CN)cn1

| bond | radicals formed | bond dissociation enthalpy (kJ/mol) |
| --- | --- | --- |
| C-N | [CH2]c1ccc(C#N)nc1 + [NH2] (amino radical) | 305.9 |
| C-H | N#Cc1ccc([CH]N)cn1 + [H] (hydrogen atom) | 326.1 |
| C-C | N#Cc1cc[c]cn1 + [CH2]N | 407.3 |
| N-H | N#Cc1ccc(C[NH])cn1 + [H] (hydrogen atom) | 419.6 |
| C-H | N#Cc1ccc(CN)[c]n1 + [H] (hydrogen atom) | 450.1 |
| C-H | N#Cc1c[c]c(CN)cn1 + [H] (hydrogen atom) | 473.7 |
| C-H | N#Cc1[c]cc(CN)cn1 + [H] (hydrogen atom) | 477.8 |
| C-C | [C]#N + NCc1cc[c]nc1 | 530.1 |

## N#Cc1ccc(CN)nc1

| bond | radicals formed | bond dissociation enthalpy (kJ/mol) |
| --- | --- | --- |
| C-H | N#Cc1ccc([CH]N)nc1 + [H] (hydrogen atom) | 310.1 |
| C-N | [CH2]c1ccc(C#N)cn1 + [NH2] (amino radical) | 311.5 |
| C-C | N#Cc1cc[c]nc1 + [CH2]N | 391.9 |
| N-H | N#Cc1ccc(C[NH])nc1 + [H] (hydrogen atom) | 416.9 |
| C-H | N#Cc1[c]nc(CN)cc1 + [H] (hydrogen atom) | 453.3 |
| C-H | N#Cc1[c]cc(CN)nc1 + [H] (hydrogen atom) | 474.8 |
| C-H | N#Cc1c[c]c(CN)nc1 + [H] (hydrogen atom) | 476.6 |
| C-C | [C]#N + NCc1cc[c]cn1 | 559.6 |

## N#Cc1ccc(CO)cn1

| bond | radicals formed | bond dissociation enthalpy (kJ/mol) |
| --- | --- | --- |
| C-O | [CH2]c1ccc(C#N)nc1 + [OH] (hydroxyl radical) | 336.0 |
| C-H | N#Cc1ccc([CH]O)cn1 + [H] (hydrogen atom) | 338.5 |
| C-C | N#Cc1cc[c]cn1 + [CH2]O | 419.5 |
| O-H | N#Cc1ccc(C[O])cn1 + [H] (hydrogen atom) | 440.7 |
| C-H | N#Cc1ccc(CO)[c]n1 + [H] (hydrogen atom) | 448.6 |
| C-H | N#Cc1c[c]c(CO)cn1 + [H] (hydrogen atom) | 473.3 |
| C-H | N#Cc1[c]cc(CO)cn1 + [H] (hydrogen atom) | 478.4 |
| C-C | [C]#N + OCc1cc[c]nc1 | 527.6 |

## N#Cc1ccc(CO)nc1

| bond | radicals formed | bond dissociation enthalpy (kJ/mol) |
| --- | --- | --- |
| C-H | N#Cc1ccc([CH]O)nc1 + [H] (hydrogen atom) | 324.8 |
| C-O | [CH2]c1ccc(C#N)cn1 + [OH] (hydroxyl radical) | 348.3 |
| C-C | N#Cc1cc[c]nc1 + [CH2]O | 410.8 |
| O-H | N#Cc1ccc(C[O])nc1 + [H] (hydrogen atom) | 444.1 |
| C-H | N#Cc1[c]nc(CO)cc1 + [H] (hydrogen atom) | 458.5 |
| C-H | N#Cc1c[c]c(CO)nc1 + [H] (hydrogen atom) | 476.7 |
| C-H | N#Cc1[c]cc(CO)nc1 + [H] (hydrogen atom) | 477.9 |
| C-C | [C]#N + OCc1cc[c]cn1 | 557.3 |

## N#Cc1ccc(Cl)cn1

| bond | radicals formed | bond dissociation enthalpy (kJ/mol) |
| --- | --- | --- |
| C-Cl | N#Cc1cc[c]cn1 + [Cl] (chlorine atom) | 403.4 |
| C-H | N#Cc1ccc(Cl)[c]n1 + [H] (hydrogen atom) | 458.2 |
| C-H | N#Cc1[c]cc(Cl)cn1 + [H] (hydrogen atom) | 479.4 |
| C-H | N#Cc1c[c]c(Cl)cn1 + [H] (hydrogen atom) | 480.2 |
| C-C | [C]#N + Clc1cc[c]nc1 | 527.7 |

## N#Cc1ccc(F)nc1

| bond | radicals formed | bond dissociation enthalpy (kJ/mol) |
| --- | --- | --- |
| C-H | N#Cc1[c]nc(F)cc1 + [H] (hydrogen atom) | 460.9 |
| C-H | N#Cc1[c]cc(F)nc1 + [H] (hydrogen atom) | 480.5 |
| C-H | N#Cc1c[c]c(F)nc1 + [H] (hydrogen atom) | 484.2 |
| C-F | N#Cc1cc[c]nc1 + [F] (fluorine atom) | 528.9 |
| C-C | [C]#N + Fc1cc[c]cn1 | 558.8 |